Computed geometry and vibrations (gas phase, Å, at the energy minimum)

**C[C@H]1CCCC[C@@H]1NS(=O)(=O)[C@@H]1CCCN1, C11H22N2O2S**

38
C[C@H]1CCCC[C@@H]1NS(=O)(=O)[C@@H]1CCCN1 C11H22N2O2S
C 2.4159 0.2262 -0.3518
C -0.0334 -2.2246 1.4125
S -1.7556 0.2252 -0.2889
H 2.7271 -0.5739 2.2160
H -1.5101 2.9622 -3.7206
C -2.3310 2.8716 -0.6544
H 3.8118 -1.5086 1.2037
H 0.7326 -1.7580 3.3624
H -1.0743 -2.0858 1.7035
H 2.0064 -1.8789 -0.4343
H -3.0382 2.6421 0.1389
H 2.3170 1.0613 0.3453
O -2.1569 0.2478 1.0874
H -0.3975 2.0832 0.0379
O -2.6565 -0.2305 -1.3079
H 1.8570 0.4717 -1.2522
H -0.0949 1.2299 -2.3207
H 0.3375 -0.1152 1.3811
C 0.4474 -0.9644 0.7003
C 1.9183 -1.0600 0.2910
H 0.4850 -3.4730 3.0906
H 3.4692 0.1394 -0.6178
H 2.4124 -3.5316 1.5356
C 2.7690 -1.4125 1.5119
H -1.9127 3.8590 -0.4666
H 2.9214 -2.8812 3.0843
H 0.0029 -3.0570 0.7002
N -0.3896 -0.6696 -0.4728
C -1.1713 1.8837 -0.7058
H -2.1368 1.3286 -3.4544
C -2.9399 2.7890 -2.0622
H -3.7796 2.0995 -2.0664
C 0.8354 -2.5543 2.6194
H -3.2951 3.7603 -2.3974
C 2.2976 -2.6798 2.2125
N -0.6806 2.0057 -2.0468
H -0.5968 -1.4719 -1.0540
C -1.8132 2.2445 -2.9596

Vibrational wavenumbers, cm⁻¹: 24, 39, 48, 79, 97, 130, 147, 162, 192, 212, 243, 249, 276, 326, 343, 364, 376, 395, 422, 448, 490, 525, 550, 565, 603, 624, 670, 740, 794, 818, 834, 846, 864, 888, 910, 920, 926, 940, 957, 964, 982, 986, 1009, 1069, 1081, 1082, 1098, 1108, 1123, 1135, 1153, 1170, 1182, 1190, 1215, 1235, 1249, 1259, 1267, 1277, 1284, 1311, 1320, 1324, 1332, 1338, 1343, 1368, 1375, 1380, 1382, 1390, 1396, 1400, 1409, 1450, 1452, 1487, 1491, 1494, 1495, 1501, 1507, 1508, 1508, 1538, 2991, 3004, 3009, 3021, 3028, 3030, 3044, 3047, 3063, 3069, 3077, 3079, 3084, 3086, 3088, 3098, 3102, 3128, 3129, 3143, 3551, 3562
Zero-point energy: 211.7 kcal/mol
Entropy at 298.15 K (vibrations below 60 cm^-1 counted as 60): 535.4 J/(mol K)
Rotational constants (GHz): 1.063, 0.278, 0.246

**C[C@H]1CCCC[C@H]1Oc1ccc2c(c1)ncn2C, C15H20N2O**

38
C[C@H]1CCCC[C@H]1Oc1ccc2c(c1)ncn2C C15H20N2O
H 2.9814 1.2155 -1.0305
H 1.2515 1.3264 -1.3156
H 2.3914 0.1523 -3.1889
C -0.6625 1.2558 0.5663
H 2.6420 -1.0664 2.6585
H 3.5447 -2.4624 2.0625
C 2.1951 -0.3771 -2.2557
H -5.7860 1.0676 -0.4022
H 1.8078 0.6505 1.0386
C 2.9322 -1.0930 0.5089
H -6.1471 2.3995 0.7054
C -1.7230 -0.8980 0.1375
N -2.3163 3.1156 0.9038
H 3.3617 -2.1190 -2.7784
C 2.0632 0.6271 -1.1150
H 1.2458 -0.9031 -2.3791
H 4.2630 -0.8688 -1.9380
O 0.6006 -0.7971 0.2029
H 3.8813 -2.7820 -0.4231
C 3.0636 -2.0913 -0.6392
H 1.7968 -2.3714 1.8260
H 0.1985 1.8924 0.6914
C -1.9468 1.8038 0.6600
C -3.6250 3.0881 0.8834
C 3.2997 -1.3879 -1.9711
C 1.8334 -0.0742 0.2191
H -1.5796 -1.9495 -0.0657
H 2.1480 -2.6855 -0.6942
H 3.8615 -0.5143 0.5605
C -0.5685 -0.1023 0.3046
C -3.0832 1.0022 0.4941
H -5.8084 0.7859 1.3497
C -2.9933 -0.3633 0.2299
H -4.2641 3.9425 1.0396
C 2.7164 -1.7884 1.8443
H -3.8674 -0.9856 0.0986
N -4.1567 1.8546 0.6421
C -5.5518 1.5009 0.5691

Vibrational wavenumbers, cm⁻¹: 24, 47, 78, 98, 118, 133, 161, 182, 210, 219, 226, 236, 302, 321, 355, 379, 411, 429, 441, 460, 492, 516, 577, 603, 610, 647, 656, 712, 767, 785, 792, 809, 820, 854, 857, 867, 872, 886, 904, 943, 961, 978, 994, 1008, 1018, 1060, 1072, 1100, 1114, 1117, 1127, 1157, 1162, 1168, 1175, 1187, 1245, 1259, 1275, 1278, 1294, 1300, 1333, 1345, 1371, 1373, 1377, 1381, 1391, 1394, 1401, 1412, 1412, 1422, 1461, 1481, 1485, 1489, 1493, 1494, 1501, 1505, 1512, 1522, 1531, 1545, 1635, 1672, 3008, 3014, 3020, 3030, 3034, 3035, 3038, 3042, 3072, 3078, 3085, 3092, 3105, 3111, 3121, 3147, 3189, 3207, 3229, 3237
Zero-point energy: 206.8 kcal/mol
Entropy at 298.15 K (vibrations below 60 cm^-1 counted as 60): 529.0 J/(mol K)
Rotational constants (GHz): 1.104, 0.196, 0.193